Tautomers (computed, isolated molecules, 298.15 K, ±0.3 to 1 kcal/mol)

tautomer A: tautomer B | ΔH (A to B) (kcal/mol) | ΔG (A to B) (kcal/mol)
CCc1cc(-c2ccccc2)[nH]n1: CCc1cc(-c2ccccc2)n[nH]1 | -0.2 | -0.2
O=Cc1nc2cc(Br)ccc2[nH]1: O=Cc1nc2ccc(Br)cc2[nH]1 | -0.2 | -0.2
OC=C1N=c2ccc(Br)cc2=N1: O=Cc1nc2ccc(Br)cc2[nH]1 | -23.6 | -23.8
O=CC1N=c2ccc(Br)cc2=N1: O=Cc1nc2ccc(Br)cc2[nH]1 | -36.2 | -35.6
COC1CCC2SCOC2(N=C(O)c2ccc3ccsc3c2)CC1: COC1CCC2SCOC2(NC(=O)c2ccc3ccsc3c2)CC1 | -10.8 | -10.8
N=C(CO)C(O)NCS: NC(CO)C(=O)NCS | -23.8 | -23.1
NC(CO)=C(O)NCS: NC(CO)C(=O)NCS | -27.2 | -26.1
NC(=CO)C(O)NCS: NC(CO)C(=O)NCS | -25.2 | -25.0
NC(CO)C(O)=NCS: NC(CO)C(=O)NCS | -13.0 | -13.4
C=C(O)c1cscc1C(=O)O: CC(=O)c1cscc1C(=O)O | -11.4 | -11.5
C#CCCC=O: C#CCC=CO | 9.6 | 9.9